# Isomers of C6H10NOP, calculated (gas phase, 298.15 K, ±0.8 kJ/mol)

{"isomer": "CP(C)[C@@H]1O[C@H]1CC#N", "enthalpy_above_the_lowest_of_these_kj_per_mol": 1}
{"isomer": "CP(C)[C@@H]1O[C@@H]1CC#N", "enthalpy_above_the_lowest_of_these_kj_per_mol": 0}